Reaction enthalpies from bond strengths, computed (gas phase, 298.15 K, bond dissociation enthalpies in kJ/mol, ±2 kJ/mol)

C#CCNC(=O)NCC#N + BrBr (bromine) → C#CBr (bromoacetylene) + N#CCNC(=O)NCBr: ΔH 7 kJ/mol
  broken: C-C in C#CCNC(=O)NCC#N 488, Br-Br in BrBr (bromine) 192
  formed: C-Br in C#CBr (bromoacetylene) 399, C-Br in N#CCNC(=O)NCBr 274

O=CCCCOC(F)(F)F + CCl (chloromethane) → CCCC=O + FC(F)(F)OCCl: ΔH 17 kJ/mol
  broken: C-C in O=CCCCOC(F)(F)F 384, C-Cl in CCl (chloromethane) 350
  formed: C-C in CCCC=O 374, C-Cl in FC(F)(F)OCCl 343

C#CCC(=O)NO + S (hydrogen sulfide) → ONS + C#CCC=O: ΔH 131 kJ/mol
  broken: N-C in C#CCC(=O)NO 336, S-H in S (hydrogen sulfide) 380
  formed: N-S in ONS 207, C-H in C#CCC=O 378

OCC1CCCC(O)N1 + N (ammonia) → NO (hydroxylamine) + CC1CCCC(O)N1: ΔH 157 kJ/mol
  broken: O-C in OCC1CCCC(O)N1 404, N-H in N (ammonia) 449
  formed: O-N in NO (hydroxylamine) 266, C-H in CC1CCCC(O)N1 430

COc1cccc(C(=O)CN(C)C)c1 + S (hydrogen sulfide) → CN(C)CC(=O)S + COc1ccccc1 (anisole): ΔH 2 kJ/mol
  broken: C-C in COc1cccc(C(=O)CN(C)C)c1 403, S-H in S (hydrogen sulfide) 380
  formed: C-S in CN(C)CC(=O)S 311, C-H in COc1ccccc1 (anisole) 470